Enthalpies of isomers of C8H13BrO, computed (gas phase, 298.15 K, from a machine-learned potential, ±0.8 kJ/mol):

| isomer | enthalpy above the lowest of these (kJ/mol) |
| --- | --- |
| Br[C@H](CC1CCC1)[C@H]1CO1 | 4.6 |
| Br[C@H](CC1CCC1)[C@@H]1CO1 | 0.0 |